**Tautomeric equilibria, computed (gas phase, 298.15 K, machine-learned potential, ±2 kJ/mol)**

| tautomer A | tautomer B | ΔH (A to B) (kJ/mol) | ΔG (A to B) (kJ/mol) |
| --- | --- | --- | --- |
| CN(C)c1ccc2[nH]c(Cl)nc2c1 | CN(C)c1ccc2nc(Cl)[nH]c2c1 | 1.8 | 1.2 |